Calculated tautomeric equilibria (gas phase, 298.15 K, ±0.02 eV):

| tautomer A | tautomer B | ΔH (A to B) (eV) | ΔG (A to B) (eV) |
| --- | --- | --- | --- |
| CC(=O)NCC(C)CC(=O)O | C=C(O)NCC(C)CC(=O)O | 1.110 | 1.147 |
| CC(=O)NCC(C)CC(=O)O | CC(=O)NCC(C)C=C(O)O | 0.894 | 0.925 |
| CC(=O)NCC(C)CC(=O)O | CC(O)=NCC(C)C=C(O)O | 1.510 | 1.561 |
| CC(=O)NCC(C)CC(=O)O | CC(O)=NCC(C)CC(=O)O | 0.508 | 0.567 |